Computed electron affinities of radicals (isolated molecules, 298.15 K, from a machine-learned potential, ±2 kJ/mol):

radical: anion, electron affinity (kJ/mol)
- C=CC1=C[N]C(CN)=N1: C=Cc1c[n-]c(CN)n1, 253
- [NH]Cc1cc(=O)cco1: [NH-]Cc1cc(=O)cco1, 143
- C#CCCCOP([O])(=O)O: C#CCCCOP(=O)([O-])O, 425
- [O]Cc1csc(O)n1: [O-]Cc1csc(O)n1, 215
- [O]c1nc(CO)cs1: [O-]c1nc(CO)cs1, 276